**Electron affinities of radicals (computed, isolated molecules, 298.15 K, ±1.9 kJ/mol)**

radical,anion,electron affinity (kJ/mol)
[NH]CC1CCCCO1,[NH-]CC1CCCCO1,79